Conformers of N#CC[C@H]1C(=O)NC(=O)[C@@H]1Br (computed, isolated molecules, atoms numbered as in the SMILES, hydrogens last, ±0.4 kJ/mol)

{"conformer": "1", "shape": "C2-C3-C4-C5 -67°", "energy_above_the_lowest_kj_per_mol": 0.0}
{"conformer": "2", "shape": "C2-C3-C4-C5 179°", "energy_above_the_lowest_kj_per_mol": 5.9}
{"conformer": "3", "shape": "C2-C3-C4-C5 72°", "energy_above_the_lowest_kj_per_mol": 12.2}